Calculated positions (Å) and forces (kJ/mol/Å, ±0.9), a distorted molecule. Atoms in the order of the SMILES, hydrogens last

# CP(C)Cc1cccc(C2CC2)c1

Energy above the relaxed shape: 137.8 kJ/mol

Positions:
C1 -1.893 2.602 0.407
P2 -0.138 2.598 -0.311
C3 0.425 4.138 0.237
C4 0.659 1.517 0.976
C5 0.131 0.028 0.950
C6 -0.792 -0.345 1.885
C7 -1.298 -1.618 1.868
C8 -0.794 -2.459 0.846
C9 0.106 -2.023 -0.156
C10 0.468 -2.991 -1.317
C11 1.848 -2.952 -1.844
C12 0.765 -2.501 -2.699
C13 0.529 -0.744 -0.070
H14 -2.480 3.306 -0.130
H15 -1.871 2.899 1.461
H16 -2.317 1.621 0.183
H17 0.256 4.349 1.310
H18 1.590 4.315 0.125
H19 -0.002 4.944 -0.282
H20 0.456 1.939 1.968
H21 1.749 1.531 0.826
H22 -1.042 0.256 2.749
H23 -1.894 -1.998 2.562
H24 -1.300 -3.527 0.737
H25 -0.001 -4.003 -1.242
H26 2.370 -3.906 -2.123
H27 2.503 -2.173 -1.413
H28 0.587 -1.415 -2.770
H29 0.494 -3.081 -3.527
H30 1.255 -0.425 -0.829

Forces:
C1 137.7 -34.5 -29.3
P2 -129.9 -232.3 -35.0
C3 351.6 199.1 203.4
C4 -28.9 -118.1 27.8
C5 69.2 465.1 70.6
C6 -40.0 -20.1 145.4
C7 332.6 -12.0 -396.5
C8 -180.4 -219.8 -50.5
C9 -164.8 -314.2 -57.3
C10 -110.1 -71.0 186.4
C11 265.6 -64.0 32.3
C12 -94.2 228.0 37.9
C13 178.6 -45.4 -201.4
H14 -44.7 74.2 -50.7
H15 -13.2 -41.9 -8.4
H16 2.3 4.6 53.3
H17 -10.9 -25.6 -28.2
H18 -210.9 -67.5 -3.6
H19 -72.6 101.1 -90.2
H20 4.8 0.4 -10.3
H21 -29.2 -0.9 -4.8
H22 3.6 49.8 -28.2
H23 -251.0 -128.7 268.2
H24 133.8 214.1 27.4
H25 39.8 106.3 9.0
H26 -58.7 105.8 43.9
H27 -30.7 -66.8 -27.6
H28 30.8 -63.6 -37.8
H29 -47.1 -61.7 -88.5
H30 -33.1 39.6 42.7